Calculated enthalpies of isomers (isolated molecules, 298.15 K):

C15H22N2O (±0.012 eV):

isomer,relative enthalpy (eV)
c1ncc(CCC[C@@]23CCC[C@@H]2CCCO3)cn1,0.000
c1ncc(CCC[C@@]23CCC[C@H]2CCCO3)cn1,0.161

C16H24N6O (±0.014 eV):

isomer,relative enthalpy (eV)
C#C[C@@]12N[C@@H]1C[C@@H](N(C)C)[C@]2(C)OC[C@H]1CCNc2n[nH]nc21,0.000
C#C[C@@]12N[C@@H]1C[C@@H](N(C)C)[C@]2(C)OC[C@@H]1CCNc2n[nH]nc21,0.006
C#C[C@@]12N[C@@H]1C[C@H](N(C)C)[C@]2(C)OC[C@H]1CCNc2n[nH]nc21,0.170
C#C[C@@]12N[C@@H]1C[C@H](N(C)C)[C@@]2(C)OC[C@@H]1CCNc2n[nH]nc21,0.185

C8H7ClFN (±0.009 eV):

isomer,relative enthalpy (eV)
FC/N=C/c1ccc(Cl)cc1,0.000
FC/N=C\c1ccc(Cl)cc1,0.341

C5H11NO3S (±0.009 eV):

isomer,relative enthalpy (eV)
CS(=O)(=O)[C@@H](N)C[C@@H]1CO1,0.000
CS(=O)(=O)[C@@H](N)C[C@H]1CO1,0.011

C8H9F3O4 (±0.011 eV):

isomer,relative enthalpy (eV)
C=C[C@@H](OC/C=C/C(=O)O)OC(F)(F)F,0.000
C=C[C@@H](OC/C=C\C(=O)O)OC(F)(F)F,0.044

C6H11BN2O3 (±0.02 eV):

isomer,relative enthalpy (eV)
N[C@@H](COc1cc[nH]c1)B(O)O,0.000
Cc1nc(B(O)OC(C)C)no1,0.221